# Geometry (computed, gas phase, Å, at the energy minimum)

## c1snc2cc3c(cc12)CCC3, C10H9NS

Rotational constants (GHz): 2.675, 0.510, 0.434

21
C10H9NS
C -2.6143 -0.3954 -0.1896
C -1.6053 -1.5544 -0.1691
H 1.1033 -2.3363 -0.8601
H -2.2694 1.7190 0.3416
H -3.5856 -0.6705 0.2160
C 1.8774 0.9031 0.0689
H -2.1024 0.5857 1.6788
N 3.3219 -0.7949 -0.6926
H 3.3138 2.5720 0.3847
C -0.4639 0.5015 0.3058
C 3.1001 1.5575 0.0919
H -1.7140 -2.2383 -1.0086
C 0.5757 1.3730 0.4161
C -1.9240 0.7219 0.6086
C 0.9503 -1.3277 -0.5026
H -2.7590 -0.0641 -1.2188
S 4.2908 0.4854 -0.4284
C -0.2747 -0.8465 -0.1542
H -1.7177 -2.1373 0.7491
H 0.4329 2.3918 0.7517
C 2.0643 -0.4457 -0.3894

## c1snc2nnc(O[C@@]34CCCN[C@@H]3CCC4)cc12, C13H16N4OS

Rotational constants (GHz): 1.066, 0.172, 0.160

35
C13H16N4OS
H -1.4735 1.9013 0.5001
H 0.9655 2.6759 -2.8371
N 1.1704 -0.5575 1.8055
C 1.0186 -3.3062 1.9267
H 0.8077 -5.5251 1.7581
C 1.0476 -4.6405 2.3240
C 0.0184 0.7188 -0.4359
C 0.6758 -2.6691 0.7230
H 2.0011 1.3372 -0.8463
C -1.1856 0.8517 0.4875
H -1.7083 -1.0700 -2.0015
C -1.8992 -0.0458 -1.6875
H 0.0723 0.3794 -2.5684
C 0.1987 3.0447 -2.1374
H 0.3518 -3.1966 -0.1615
N -0.9741 2.1798 -2.1074
O 0.5186 -0.6519 -0.4237
H 0.0511 3.5577 -0.0711
C 0.7767 -1.2993 0.7243
C -0.6267 0.7925 -1.8279
H -2.2917 -0.9983 0.2317
H -2.6868 0.3542 -2.3260
C -2.2773 0.0080 -0.1870
N 1.7282 -3.0940 4.1657
H -0.9627 0.5523 1.5085
H 1.6718 3.7408 -0.7281
H 1.4753 1.7182 0.7871
H -0.1091 4.0351 -2.4710
H -3.2643 0.4364 -0.0276
C 1.4139 -2.4724 3.0160
S 1.5439 -4.6786 3.9307
N 1.4788 -1.1144 2.9352
H -1.4724 2.2232 -2.9861
C 1.1598 1.7070 -0.2536
C 0.7857 3.1056 -0.7389